**Conformers (calculated, gas phase, atoms numbered as in the SMILES, hydrogens last, from a machine-learned potential, ±0.1 kcal/mol)**

C[C@@H](O)CC(C)(C)C:

conformer	shape	relative energy (kcal/mol)
1	C1-C2-O3-H13 178°; C1-C2-C4-C5 158°; C2-C4-C5-C6 -69°	0.00
2	C1-C2-O3-H13 -54°; C1-C2-C4-C5 167°; C2-C4-C5-C6 -59°	0.00
3	C1-C2-O3-H13 -50°; C1-C2-C4-C5 96°; C2-C4-C5-C6 -55°	1.05
4	C1-C2-O3-H13 66°; C1-C2-C4-C5 65°; C2-C4-C5-C6 162°	1.65
5	C1-C2-O3-H13 -178°; C1-C2-C4-C5 -53°; C2-C4-C5-C6 -168°	2.92

C[C@@H](O)CC(F)F:

conformer	shape	relative energy (kcal/mol)
1	C1-C2-O3-H12 -61°; C1-C2-C4-C5 179°; C2-C4-C5-F6 179°	0.00
2	C1-C2-O3-H12 49°; C1-C2-C4-C5 175°; C2-C4-C5-F6 175°	0.80
3	C1-C2-O3-H12 -52°; C1-C2-C4-C5 -65°; C2-C4-C5-F6 74°	1.47
4	C1-C2-O3-H12 72°; C1-C2-C4-C5 -51°; C2-C4-C5-F6 -174°	1.76
5	C1-C2-O3-H12 -61°; C1-C2-C4-C5 60°; C2-C4-C5-F6 58°	1.84